Bond lengths and angles of C=C(C)NC(N)=S, calculated (gas phase, atoms numbered as in the SMILES, hydrogens last)

bond,length (Å)
C1=C2,1.339
C2-C3,1.498
C2-N4,1.404
N4-C5,1.364
C5-N6,1.350
C5=S7,1.661

angle,value (degrees)
C1-C2-C3,122.7
C1-C2-N4,124.9
C3-C2-N4,112.4
C2-N4-C5,131.0
N4-C5-N6,117.1
N4-C5-S7,120.4
N6-C5-S7,122.5